Computed geometry and vibrations (isolated molecules, Å, at the energy minimum):

N#Cc1ccccc1Br, C7H4BrN:

Harmonic vibrations (cm^-1): 114, 119, 185, 253, 312, 384, 458, 493, 563, 572, 668, 725, 772, 784, 888, 974, 1008, 1050, 1070, 1147, 1180, 1222, 1289, 1307, 1470, 1506, 1611, 1636, 2284, 3196, 3206, 3216, 3222
Zero-point energy: 55.6 kcal/mol
Entropy at 298.15 K (vibrations below 60 cm^-1 counted as 60): 370.5 J/(mol K)
Rotational constants (GHz): 1.703, 0.994, 0.628

13
C7H4BrN
C 0.486 -2.337 0.615
H -1.699 -1.510 -0.604
C -1.326 0.603 -0.756
H 1.471 2.154 0.388
Br 2.708 -0.298 1.397
C -0.431 1.630 -0.475
H -0.666 2.647 -0.755
N 0.692 -3.442 0.893
C 0.190 -0.983 0.251
C 1.081 0.057 0.528
H -2.260 0.815 -1.255
C 0.772 1.362 0.167
C -1.017 -0.699 -0.395

N#Cc1ccccc1C(=O)O, C8H5NO2:

Harmonic vibrations (cm^-1): 16, 113, 158, 178, 228, 358, 380, 428, 432, 519, 560, 601, 601, 638, 713, 731, 774, 815, 820, 912, 994, 1019, 1059, 1108, 1139, 1181, 1212, 1219, 1291, 1329, 1400, 1485, 1524, 1618, 1647, 1796, 2282, 3196, 3207, 3216, 3222, 3773
Zero-point energy: 71.3 kcal/mol
Entropy at 298.15 K (vibrations below 60 cm^-1 counted as 60): 391.6 J/(mol K)
Rotational constants (GHz): 1.495, 1.201, 0.666

16
C8H5NO2
C -0.640 1.068 1.305
O -0.673 -0.386 -2.667
H 1.889 -0.877 2.433
C -1.682 1.267 -0.853
H -1.333 1.830 1.630
N -2.510 1.839 -1.424
C -0.690 0.638 -0.025
C 1.168 -0.451 1.750
H -0.551 -0.809 -3.527
H 1.802 -1.642 0.071
H 0.308 0.869 3.211
C 0.254 -0.903 -1.852
O 1.050 -1.735 -2.205
C 0.203 -0.352 -0.467
C 0.282 0.527 2.187
C 1.125 -0.883 0.433

N#Cc1ccccc1C(N)=O, C8H6N2O:

Harmonic vibrations (cm^-1): 17, 110, 166, 179, 265, 294, 371, 384, 425, 432, 504, 562, 581, 610, 633, 708, 719, 774, 809, 811, 913, 994, 1024, 1059, 1096, 1115, 1164, 1180, 1211, 1286, 1324, 1396, 1480, 1516, 1612, 1642, 1645, 1746, 2273, 3195, 3205, 3216, 3224, 3600, 3735
Zero-point energy: 78.9 kcal/mol
Entropy at 298.15 K (vibrations below 60 cm^-1 counted as 60): 396.5 J/(mol K)
Rotational constants (GHz): 1.494, 1.186, 0.661

17
C8H6N2O
C -0.392 -2.263 -0.346
O 0.326 0.176 2.855
H -0.607 -2.437 -2.480
C 0.290 0.757 1.784
C 0.006 0.446 -0.800
H -0.546 -3.316 -0.159
H 0.613 2.573 2.569
H -0.124 -1.765 1.734
C -0.427 -1.773 -1.647
C 0.046 -0.038 0.519
C -0.158 -1.403 0.717
C 0.199 1.826 -1.136
N 0.353 2.941 -1.413
C -0.228 -0.421 -1.872
H -0.250 -0.019 -2.874
N 0.459 2.094 1.700
H 0.439 2.621 0.848

N#Cc1ccccc1Cc1ccccc1, C14H11N:

Harmonic vibrations (cm^-1): 16, 56, 61, 126, 138, 189, 248, 268, 373, 387, 410, 443, 469, 489, 555, 564, 592, 620, 630, 709, 726, 746, 771, 772, 834, 852, 857, 896, 926, 944, 973, 988, 1006, 1006, 1019, 1050, 1059, 1097, 1118, 1172, 1179, 1186, 1202, 1206, 1225, 1238, 1307, 1318, 1340, 1342, 1369, 1484, 1488, 1492, 1522, 1533, 1621, 1634, 1648, 1654, 2276, 3053, 3104, 3168, 3180, 3183, 3190, 3196, 3198, 3204, 3209, 3217
Zero-point energy: 130.5 kcal/mol
Entropy at 298.15 K (vibrations below 60 cm^-1 counted as 60): 457.8 J/(mol K)
Rotational constants (GHz): 1.060, 0.442, 0.357

26
C14H11N
H 1.970 -1.041 -0.415
C -1.381 0.489 -3.017
H 0.359 1.557 -2.363
H 0.394 2.308 0.216
C 1.217 -0.445 2.002
H -1.681 1.263 -3.710
C 0.188 -0.319 -1.355
H -0.204 3.112 2.465
C -1.742 -1.659 -2.011
N 0.173 -3.372 0.360
C -0.586 -1.485 -1.248
H -3.036 -0.800 -3.485
C -2.142 -0.668 -2.894
C -0.176 -2.530 -0.355
H 1.008 -0.644 4.126
H 0.100 1.638 4.433
C 1.409 -0.110 -0.496
C 0.875 0.007 3.273
H 1.605 -1.446 1.872
C 0.193 2.115 2.340
C 0.364 1.287 3.446
C -0.230 0.656 -2.256
C 1.050 0.377 0.891
H 2.054 0.620 -0.985
C 0.533 1.661 1.072
H -2.313 -2.570 -1.906